Geometry (computed, isolated molecules, Å, at the energy minimum)

CO[C@H](N)C(=O)NCC#N, C5H9N3O2:

19
CO[C@H](N)C(=O)NCC#N
C 0.0420 -0.5378 3.4030
C -0.8431 -1.0983 2.3690
H -0.7746 2.4311 -1.2527
C -0.2702 0.4906 -1.0310
C 1.3998 -0.3366 -2.4667
H 1.7377 0.6568 -2.7522
H 2.2356 -1.0284 -2.4557
O 0.8603 -0.3292 -1.1535
H -1.8311 -0.6550 2.4759
N 0.7565 -0.1091 4.2038
H -1.0143 0.2320 -1.7935
H -0.9200 -2.1727 2.5223
C -0.9183 0.2113 0.3275
H 0.4582 -1.2303 0.6734
H 0.6496 -0.6824 -3.1821
O -1.8652 0.8762 0.7048
N 0.0729 1.8802 -1.2132
H 0.6040 2.2106 -0.4162
N -0.3796 -0.8090 1.0373

Rotational constants (GHz): 2.274, 0.713, 0.644

C#CC/C=N/C(=O)CCC(C)=O, C9H11NO2:

23
C#CC/C=N/C(=O)CCC(C)=O
C 0.1549 2.0297 -0.3457
H -1.3038 -3.4256 -1.6410
H -2.4811 -3.1829 -0.3324
C 2.8658 2.7329 -2.4326
C -0.7528 0.5785 1.1818
H 0.1448 -0.4256 2.8137
C 0.8840 3.2831 -0.7364
C -1.4236 -3.3062 -0.5692
H 0.1729 3.9594 -1.2174
H -0.2133 1.3913 -1.1502
C -0.5740 -1.8872 1.3975
O -0.2029 -1.2854 -0.8748
H 1.0830 -0.4970 1.3276
H -1.5783 -1.9469 1.8200
H 1.2554 3.7701 0.1633
H -1.0756 -4.1964 -0.0466
O -1.9570 0.5350 1.0920
H -0.0056 -2.7210 1.8154
H 3.6531 2.5066 -3.1074
N -0.0158 1.7340 0.8752
C -0.6809 -2.0865 -0.0993
C 0.0752 -0.5598 1.7330
C 1.9757 2.9999 -1.6665

Rotational constants (GHz): 1.523, 0.483, 0.408